Calculated reaction enthalpies from bond strengths (isolated molecules, 298.15 K, bond dissociation enthalpies in kJ/mol, machine-learned potential, ±2 kJ/mol)

CC#CC(O)C=CC=O + hydrogen bromide, Br -> O=CBr + C=CC(O)C#CC; broken C-C in CC#CC(O)C=CC=O 408.9, Br-H in hydrogen bromide, Br 364.7; formed C-Br in O=CBr 283.1, C-H in C=CC(O)C#CC 467.1; ΔH 773.6 - 750.2 = 23.4 kJ/mol